Geometry and vibrations (calculated, isolated molecules, Å, at the energy minimum):

CC(=O)O[C@@H]1C(=O)NC(=O)[C@H]1F, C6H6FNO4

18
C6H6FNO4
H 1.0641 3.2050 0.8412
F -0.2040 -2.4997 1.4449
C 0.7388 -0.6612 0.2287
O 1.4492 0.1966 -1.9501
C -0.4842 -1.5158 0.5301
C 0.0843 2.8212 1.1169
O -0.9903 1.2006 -0.3117
H -0.2128 -1.6832 -2.7684
H -1.3228 -0.9264 0.8925
O 0.8122 0.5964 0.8737
C -0.8499 -2.1481 -0.8172
N -0.0915 -1.5115 -1.7829
C -0.1218 1.4919 0.4693
H -0.6922 3.5025 0.7904
H 0.0617 2.7097 2.1987
H 1.6288 -1.2016 0.5473
O -1.6409 -3.0290 -1.0050
C 0.7713 -0.5474 -1.2983

Harmonic vibrations (cm^-1): 39, 53, 91, 124, 148, 159, 258, 293, 318, 334, 405, 507, 526, 598, 619, 630, 647, 665, 721, 765, 863, 927, 956, 1028, 1075, 1094, 1112, 1150, 1200, 1264, 1267, 1300, 1351, 1369, 1382, 1411, 1418, 1479, 1486, 1803, 1826, 1869, 3070, 3107, 3127, 3146, 3187, 3620
Zero-point energy: 333.7 kJ/mol
Entropy at 298.15 K (vibrations below 60 cm^-1 counted as 60): 435.6 J/(mol K)
Rotational constants (GHz): 1.535, 0.746, 0.632

c1csc(CCCc2ccnnc2)c1, C11H12N2S

26
C11H12N2S
H 1.7112 3.3641 2.0396
N -3.8397 0.3057 -0.3286
H -0.0082 1.3672 1.9737
H 1.3424 -1.9375 1.4969
C 0.8588 -1.1649 0.8966
H 4.0434 2.6411 1.0697
C 1.0130 1.3002 1.6270
C 0.1730 -0.6092 -1.5068
H -2.0632 -2.2785 -1.5615
C -2.2529 -1.2762 -1.2006
H -0.1625 -1.0692 1.2699
H 0.7381 0.3240 -1.4975
N -2.8853 1.2329 -0.2662
H 0.2073 -0.9982 -2.5258
H 0.3177 -2.5759 -0.6278
C 3.1608 2.0315 1.1626
C -1.2526 -0.3260 -1.1315
C -1.6504 0.9263 -0.6548
C 0.8376 -1.6176 -0.5656
H -4.3537 -1.6034 -0.8194
C 1.5405 0.1517 1.1058
C -3.5290 -0.9046 -0.7882
H 1.8595 -1.7907 -0.9084
H -0.9323 1.7324 -0.5735
S 3.1858 0.3950 0.6522
C 1.9407 2.3799 1.6621

Harmonic vibrations (cm^-1): 22, 34, 61, 74, 96, 195, 219, 292, 337, 355, 380, 422, 493, 502, 560, 581, 625, 660, 677, 709, 758, 768, 787, 825, 845, 866, 870, 892, 918, 958, 987, 994, 1007, 1028, 1061, 1072, 1087, 1097, 1115, 1146, 1170, 1200, 1216, 1252, 1273, 1303, 1313, 1348, 1376, 1383, 1402, 1410, 1484, 1486, 1487, 1492, 1495, 1582, 1596, 1634, 3034, 3041, 3046, 3076, 3088, 3095, 3179, 3179, 3196, 3203, 3224, 3255
Zero-point energy: 549.6 kJ/mol
Entropy at 298.15 K (vibrations below 60 cm^-1 counted as 60): 466.0 J/(mol K)
Rotational constants (GHz): 1.340, 0.362, 0.311

COc1ccc([C@@H]2C(=O)NC(=O)[C@@H]2C(=O)O)cc1, C12H11NO5

29
C12H11NO5
C -0.7021 -0.3275 -0.0407
H -1.7278 -1.9476 0.8626
H 0.5785 3.7460 -4.2431
C 0.1466 -2.2178 3.0805
H -0.2902 3.9435 -2.7051
H 1.4087 3.4075 -2.7096
C -0.8906 -0.8056 -1.3407
C -1.3865 -0.5931 2.4165
C 1.5916 -1.3962 1.2701
H 0.3062 -3.0993 1.1162
C -0.9224 -1.2547 1.1211
O 2.2250 -1.9283 0.2163
C -0.0044 1.7978 -0.9717
H -1.2403 -1.8191 -1.4926
C 0.2937 -2.1113 1.5664
H 0.3333 2.8085 -0.8050
O 1.9917 -0.4431 1.8835
H 3.0111 -1.3871 0.0634
C -0.6382 -0.0069 -2.4403
O 0.7425 -2.9601 3.8144
H -0.7859 -0.3718 -3.4462
O -2.1639 0.3141 2.5432
C -0.2606 0.9786 0.1262
H -1.0059 -1.0918 4.4269
N -0.7931 -1.2839 3.4613
C -0.1906 1.3032 -2.2591
C 0.4563 3.3541 -3.2394
O 0.0308 2.0133 -3.3945
H -0.1137 1.3784 1.1194

Harmonic vibrations (cm^-1): 28, 35, 41, 60, 101, 114, 137, 149, 174, 207, 242, 265, 293, 333, 374, 422, 434, 474, 504, 534, 560, 569, 587, 636, 644, 650, 656, 701, 735, 748, 784, 815, 825, 828, 853, 916, 944, 952, 970, 974, 1032, 1059, 1081, 1132, 1165, 1183, 1194, 1203, 1213, 1217, 1218, 1276, 1292, 1300, 1326, 1341, 1357, 1366, 1382, 1419, 1458, 1480, 1507, 1518, 1559, 1630, 1666, 1802, 1816, 1852, 3024, 3045, 3094, 3136, 3161, 3170, 3199, 3209, 3224, 3625, 3760
Zero-point energy: 579.9 kJ/mol
Entropy at 298.15 K (vibrations below 60 cm^-1 counted as 60): 531.8 J/(mol K)
Rotational constants (GHz): 0.878, 0.257, 0.232

C[S@@](=O)C[C@@H](O)c1ccc(N)cc1, C9H13NO2S

26
C9H13NO2S
C 2.1175 2.9851 -2.4257
O 0.6062 3.9564 -0.4939
H -2.4507 -4.4913 0.8551
O -1.1064 1.9997 0.4709
N -1.4715 -4.3080 0.9973
C 0.3738 -1.1430 1.4750
H 0.6185 -3.1594 2.1679
H -2.1511 -0.0330 -0.4637
H -0.7978 2.8862 0.2267
C -1.1317 -2.9535 0.9402
H 1.2575 -0.7907 1.9933
H 1.7115 0.5908 -0.6929
H 1.1956 2.9189 -2.9999
H 0.2835 1.2292 -1.5648
C 0.9108 1.3319 -0.6775
C -1.5355 -0.7235 0.0948
H 2.6197 3.9285 -2.6225
H -1.1295 -4.7840 1.8154
H -2.7977 -2.4111 -0.2995
H 0.6362 1.4654 1.4533
C -1.9025 -2.0578 0.1966
H 2.7822 2.1520 -2.6488
C 0.0382 1.1846 0.5760
C 0.0146 -2.4802 1.5801
S 1.6990 2.9564 -0.6840
C -0.3905 -0.2497 0.7305

Harmonic vibrations (cm^-1): 26, 46, 63, 96, 160, 193, 213, 235, 274, 275, 314, 355, 376, 394, 415, 421, 504, 535, 575, 637, 638, 651, 703, 712, 747, 814, 830, 842, 862, 878, 950, 951, 956, 979, 1022, 1034, 1068, 1090, 1116, 1143, 1187, 1194, 1226, 1242, 1285, 1304, 1334, 1351, 1359, 1368, 1428, 1454, 1471, 1475, 1480, 1562, 1636, 1658, 1675, 2977, 3042, 3044, 3115, 3150, 3160, 3161, 3171, 3180, 3206, 3565, 3653, 3667
Zero-point energy: 555.5 kJ/mol
Entropy at 298.15 K (vibrations below 60 cm^-1 counted as 60): 478.8 J/(mol K)
Rotational constants (GHz): 2.017, 0.290, 0.281

C[S@@](=O)C[C@H](O)c1ccc(N)cc1, C9H13NO2S

26
C9H13NO2S
H -2.7106 -0.8874 -2.1985
C -1.6506 -0.9259 0.4531
C 2.4935 0.5676 1.3789
H 1.5018 3.1803 -0.5303
H -4.3642 -1.5050 -1.9689
C 1.5775 -0.3820 0.9472
O -2.4763 -3.2115 -0.6259
C 2.4766 1.8627 0.8584
H 4.2118 2.4626 1.7193
H -0.6091 -2.9753 -0.5204
H 3.2311 0.3046 2.1265
H -0.1091 1.4911 -1.3021
O 0.1217 -2.3666 -0.3298
H 3.5488 3.5753 0.6825
C -0.4125 -1.0687 -0.4412
H -2.0051 0.1047 0.5043
H 1.6096 -1.3867 1.3431
C 0.6135 1.2268 -0.5389
C -3.5415 -0.9697 -1.5021
C 1.5237 2.1830 -0.1100
N 3.3586 2.8354 1.3374
H -1.3956 -1.2624 1.4583
H -0.6894 -0.8551 -1.4803
C 0.6236 -0.0628 -0.0154
H -3.8767 0.0102 -1.1666
S -3.0510 -1.9453 -0.0783

Harmonic vibrations (cm^-1): 27, 36, 64, 105, 185, 189, 205, 238, 272, 282, 318, 351, 382, 409, 415, 420, 517, 529, 576, 638, 650, 663, 684, 710, 745, 812, 828, 842, 856, 872, 944, 952, 953, 980, 1025, 1033, 1064, 1089, 1118, 1143, 1191, 1196, 1237, 1240, 1281, 1304, 1335, 1351, 1357, 1369, 1434, 1456, 1470, 1476, 1477, 1561, 1636, 1658, 1675, 2996, 3048, 3056, 3121, 3154, 3157, 3161, 3172, 3179, 3208, 3566, 3649, 3668
Zero-point energy: 556.0 kJ/mol
Entropy at 298.15 K (vibrations below 60 cm^-1 counted as 60): 476.4 J/(mol K)
Rotational constants (GHz): 2.011, 0.307, 0.284